# Computed enthalpies of isomers of C13H12O (isolated molecules, 298.15 K, from a machine-learned potential, ±0.03 eV)

isomer: ΔH relative to the lowest isomer listed (eV)
CC(=O)Cc1cccc2ccccc12 (1-(2-oxopropyl)naphthalene): 0.000
COc1ccc(-c2ccccc2)cc1 ((4-methoxyphenyl)benzene): 0.665
c1ccc(COc2ccccc2)cc1: 0.773
Cc1ccc([C@@H]2C=CC=CC2=O)cc1: 1.061
O=C1C=CC=C[C@@H]1Cc1ccccc1: 1.077
Cc1ccc(/C=C/c2ccco2)cc1: 1.195
C(=C\c1ccco1)/Cc1ccccc1: 1.412
C(=C\c1ccccc1)/Cc1ccco1: 1.476
C#CC/C=C/C(=O)Cc1ccccc1: 2.703
C#CCC(=O)/C=C/Cc1ccccc1: 2.725
CC#C[C@@H](C=O)/C=C/c1ccccc1: 2.775
C#C/C=C\[C@@H](OC=C)c1ccccc1: 3.596